# Calculated conformers of C[C@@H]([C@@]1(Br)N[C@@H]1[C@H](Cl)OCc1cnncc1CN)[Si](C)(C)C (isolated molecules, atoms numbered as in the SMILES, hydrogens last, ±0.004 eV)

conformer	shape	energy above the lowest (eV)
1	C1-C2-C3-Br4 66°; N5-C6-C7-Cl8 -160°; C6-C7-O9-C10 -172°; C7-O9-C10-C11 57°; O9-C10-C11-C12 -119°; hydrogen bond N18-H···N5 2.28 Å	0.000
2	C1-C2-C3-Br4 65°; N5-C6-C7-Cl8 -166°; C6-C7-O9-C10 55°; C7-O9-C10-C11 -82°; O9-C10-C11-C12 128°	0.033
3	C1-C2-C3-Br4 67°; N5-C6-C7-Cl8 123°; C6-C7-O9-C10 -158°; C7-O9-C10-C11 -179°; O9-C10-C11-C12 32°; hydrogen bond N5-H···O9 2.17 Å	0.142
4	C1-C2-C3-Br4 66°; N5-C6-C7-Cl8 121°; C6-C7-O9-C10 -149°; C7-O9-C10-C11 -72°; O9-C10-C11-C12 122°; hydrogen bond N5-H···O9 2.16 Å	0.169